Calculated reaction enthalpies from bond strengths (isolated molecules, 298.15 K, bond dissociation enthalpies in kJ/mol, ±2 kJ/mol):

NCC1COC(O)C1 + Cl → NCC1COC(Cl)C1 + O: ΔH -4 kJ/mol
  broken: C-O in NCC1COC(O)C1 413, Cl-H in Cl 431
  formed: C-Cl in NCC1COC(Cl)C1 352, O-H in O 496